## Calculated enthalpies of isomers (isolated molecules, 298.15 K)

### C4H7BrN2O3 (±1.9 kJ/mol)

| isomer | relative enthalpy (kJ/mol) |
| --- | --- |
| O=[N+]([O-])N1CCO[C@@H](Br)C1 | 460.9 |
| CC(=O)N[C@@H](Br)C[N+](=O)[O-] | 306.1 |
| NC(=O)COC(=O)NCBr | 1.0 |
| N[C@@H](Br)C(=O)NCC(=O)O | 0.0 |

### C10H15F3O2S (±1.1 kJ/mol)

| isomer | relative enthalpy (kJ/mol) |
| --- | --- |
| CCO[C@@H]1CC[C@@]2(OC(F)(F)F)CC[C@@H]2S1 | 45.7 |
| CCO[C@@H]1CC[C@]2(OC(F)(F)F)CC[C@H]2S1 | 33.3 |
| CCO[C@@H]1CC[C@@]2(OC(F)(F)F)CC[C@H]2S1 | 12.6 |
| CCO[C@@H]1CC[C@]2(OC(F)(F)F)CC[C@@H]2S1 | 0.0 |

### C15H20 (±1 kJ/mol)

| isomer | relative enthalpy (kJ/mol) |
| --- | --- |
| c1ccc([C@@H]2CCCC[C@@H]2C2CC2)cc1 | 7.7 |
| c1ccc([C@@H]2CCCC[C@H]2C2CC2)cc1 | 0.0 |

### C7H13NO2 (±0.8 kJ/mol)

| isomer | relative enthalpy (kJ/mol) |
| --- | --- |
| N[C@@H]1CC[C@H](CC(=O)O)C1 | 2.0 |
| N[C@@H]1CC[C@@H](CC(=O)O)C1 | 0.0 |

### C8H14F2N4S (±1 kJ/mol)

| isomer | relative enthalpy (kJ/mol) |
| --- | --- |
| N#CCN([C@@H]1CCSC1)[C@@H](NN)C(F)F | 11.5 |
| N#CCN([C@@H]1CCSC1)[C@H](NN)C(F)F | 0.0 |

### C8H12F4O3 (±1 kJ/mol)

| isomer | relative enthalpy (kJ/mol) |
| --- | --- |
| COC[C@@H]1O[C@H](F)CC[C@H]1OC(F)(F)F | 14.1 |
| COC[C@@H]1O[C@H](F)CC[C@@H]1OC(F)(F)F | 12.4 |
| COC[C@@H]1O[C@@H](F)CC[C@H]1OC(F)(F)F | 1.8 |
| COC[C@@H]1O[C@@H](F)CC[C@@H]1OC(F)(F)F | 0.0 |

### C6H4N8O (±1 kJ/mol)

| isomer | relative enthalpy (kJ/mol) |
| --- | --- |
| O/N=C\n1nnc(C#Cc2nnc[nH]2)n1 | 3.1 |
| O/N=C/n1nnc(C#Cc2nnc[nH]2)n1 | 0.0 |

### C5H9NOS (±0.8 kJ/mol)

| isomer | relative enthalpy (kJ/mol) |
| --- | --- |
| CS[C@@H]1C[N@]1[C@@H]1CO1 | 13.1 |
| CS[C@@H]1C[N@@]1[C@@H]1CO1 | 7.4 |
| CS[C@@H]1C[N@]1[C@H]1CO1 | 6.7 |
| CS[C@@H]1C[N@@]1[C@H]1CO1 | 0.0 |